**Enthalpies of homolysis of C[Si](C)(CCC(O)C(F)(F)F)c1ccccc1NCS(C)(=O)=O (calculated, isolated molecules, 298.15 K, ±3 kJ/mol)**

| bond | radicals formed | enthalpy of homolysis (kJ/mol) |
| --- | --- | --- |
| C-Si | [CH3] + C[Si](CCC(O)C(F)(F)F)c1ccccc1NCS(C)(=O)=O | 378.0 |
| C-Si | C[Si](C)c1ccccc1NCS(C)(=O)=O + [CH2]CC(O)C(F)(F)F | 376.2 |
| C-C | [CH2][Si](C)(C)c1ccccc1NCS(C)(=O)=O + [CH2]C(O)C(F)(F)F | 377.0 |
| C-C | [CH2]C[Si](C)(C)c1ccccc1NCS(C)(=O)=O + O[CH]C(F)(F)F | 365.9 |
| C-O | C[Si](C)(CC[CH]C(F)(F)F)c1ccccc1NCS(C)(=O)=O + [OH] | 403.8 |
| C-C | C[Si](C)(CC[CH]O)c1ccccc1NCS(C)(=O)=O + F[C](F)F | 396.5 |
| C-F | C[Si](C)(CCC(O)[C](F)F)c1ccccc1NCS(C)(=O)=O + [F] | 533.1 |
| C-Si | C[Si](C)CCC(O)C(F)(F)F + CS(=O)(=O)CNc1[c]cccc1 | 436.0 |
| C-N | C[Si](C)(CCC(O)C(F)(F)F)c1[c]cccc1 + CS(=O)(=O)C[NH] | 424.1 |
| C-N | C[Si](C)(CCC(O)C(F)(F)F)c1ccccc1[NH] + [CH2]S(C)(=O)=O | 315.6 |
| C-S | [CH2]Nc1ccccc1[Si](C)(C)CCC(O)C(F)(F)F + C[S](=O)=O | 278.7 |
| C-S | C[Si](C)(CCC(O)C(F)(F)F)c1ccccc1NC[S](=O)=O + [CH3] | 273.4 |
| C-H | [CH2][Si](C)(CCC(O)C(F)(F)F)c1ccccc1NCS(C)(=O)=O + [H] | 419.5 |
| C-H | C[Si](C)([CH]CC(O)C(F)(F)F)c1ccccc1NCS(C)(=O)=O + [H] | 403.2 |
| C-H | C[Si](C)(C[CH]C(O)C(F)(F)F)c1ccccc1NCS(C)(=O)=O + [H] | 403.3 |
| C-H | C[Si](C)(CC[C](O)C(F)(F)F)c1ccccc1NCS(C)(=O)=O + [H] | 381.7 |
| O-H | C[Si](C)(CCC([O])C(F)(F)F)c1ccccc1NCS(C)(=O)=O + [H] | 457.3 |
| C-H | C[Si](C)(CCC(O)C(F)(F)F)c1[c]cccc1NCS(C)(=O)=O + [H] | 462.7 |
| C-H | C[Si](C)(CCC(O)C(F)(F)F)c1c[c]ccc1NCS(C)(=O)=O + [H] | 474.8 |
| C-H | C[Si](C)(CCC(O)C(F)(F)F)c1cc[c]cc1NCS(C)(=O)=O + [H] | 470.7 |
| C-H | C[Si](C)(CCC(O)C(F)(F)F)c1ccc[c]c1NCS(C)(=O)=O + [H] | 464.7 |
| N-H | C[Si](C)(CCC(O)C(F)(F)F)c1ccccc1[N]CS(C)(=O)=O + [H] | 361.9 |
| C-H | C[Si](C)(CCC(O)C(F)(F)F)c1ccccc1N[CH]S(C)(=O)=O + [H] | 358.7 |
| C-H | [CH2]S(=O)(=O)CNc1ccccc1[Si](C)(C)CCC(O)C(F)(F)F + [H] | 439.3 |